## Conformers (calculated, isolated molecules, atoms numbered as in the SMILES, hydrogens last, ±0.1 kcal/mol)

### O=C(O)NC[C@]12CC[C@@H]1CNCS2

conformer: shape | ΔE (kcal/mol)
1: O1-C2-O3-H14 1°; O1-C2-N4-C5 -14°; C2-N4-C5-C6 -101°; N4-C5-C6-C7 -80°; C5 on C6 axial; C7 on C6 equatorial; C8 on C9 equatorial | 0.00
2: O1-C2-O3-H14 0°; O1-C2-N4-C5 3°; C2-N4-C5-C6 104°; N4-C5-C6-C7 -75° | 1.48
3: O1-C2-O3-H14 0°; O1-C2-N4-C5 6°; C2-N4-C5-C6 106°; N4-C5-C6-C7 -74°; C5 on C6 axial; C7 on C6 equatorial; C8 on C9 equatorial | 1.50
4: O1-C2-O3-H14 1°; O1-C2-N4-C5 -15°; C2-N4-C5-C6 -91°; N4-C5-C6-C7 -106°; hydrogen bond N11-H···O1 2.23 Å | 1.76
5: O1-C2-O3-H14 -1°; O1-C2-N4-C5 0°; C2-N4-C5-C6 -99°; N4-C5-C6-C7 51°; C5 on C6 axial; C7 on C6 equatorial; C8 on C9 equatorial | 2.51

### CSC[C@H](O)[C@H](O)[C@H]1CO1

1: C1-S2-C3-C4 -73°; S2-C3-C4-O5 -56°; C3-C4-O5-H17 44°; C3-C4-C6-O7 -61°; C4-C6-O7-H19 -162°; hydrogen bond O7-H···O10 2.15 Å | 0.00
2: C1-S2-C3-C4 156°; S2-C3-C4-O5 -63°; C3-C4-O5-H17 44°; C3-C4-C6-O7 -60°; C4-C6-O7-H19 -160°; hydrogen bond O7-H···O10 2.13 Å | 1.58
3: C1-S2-C3-C4 153°; S2-C3-C4-O5 -65°; C3-C4-O5-H17 50°; C3-C4-C6-O7 178°; C4-C6-O7-H19 -42°; hydrogen bond O7-H···O5 2.17 Å | 2.35
4: C1-S2-C3-C4 -73°; S2-C3-C4-O5 -53°; C3-C4-O5-H17 40°; C3-C4-C6-O7 -51°; C4-C6-O7-H19 -82° | 2.36
5: C1-S2-C3-C4 79°; S2-C3-C4-O5 -155°; C3-C4-O5-H17 -81°; C3-C4-C6-O7 66°; C4-C6-O7-H19 -174°; hydrogen bond O5-H···O7 2.18 Å; hydrogen bond O7-H···O10 2.23 Å | 2.41